**Enthalpies of homolysis (computed, gas phase, 298.15 K, machine-learned potential, ±0.5 kcal/mol)**

N#Cc1nsnc1F:

bond,radicals formed,enthalpy of homolysis (kcal/mol)
C-F,N#Cc1[c]nsn1 + fluorine atom ([F]),125.3
C-C,[C]#N + Fc1[c]nsn1,128.9

N#Cc1nsnc1NN:

bond,radicals formed,enthalpy of homolysis (kcal/mol)
N-N,N#Cc1nsnc1[NH] + amino radical ([NH2]),60.5
N-H,N#Cc1nsnc1[N]N + hydrogen atom ([H]),75.7
N-H,N#Cc1nsnc1N[NH] + hydrogen atom ([H]),83.4
C-N,N#Cc1[c]nsn1 + [NH]N,91.5
C-C,[C]#N + NNc1[c]nsn1,130.5